## Geometry, computed (gas phase, Å, at the energy minimum)

20
C5H13NO
H -2.48 1.08 0.75
H -1.27 -0.47 -0.74
O 1.08 -1.03 -2.86
C 0.64 -1.86 -1.79
H -1.22 2.31 0.56
H 1.25 1.67 1.03
H 1.57 -0.94 -0.26
H -0.37 -2.23 -1.99
C -0.30 -0.12 -0.37
H 0.73 1.22 2.65
H 0.39 -0.39 -3.05
N 0.63 -1.23 -0.50
H -0.01 0.74 -0.99
H -1.68 1.76 2.17
C -1.52 1.43 1.14
H -0.79 -0.51 1.65
H 1.61 0.06 1.67
C 0.86 0.85 1.64
C -0.46 0.35 1.07
H 1.33 -2.69 -1.77

Structure: CC(C)CNCO

22
C6H10BNO4
B -0.60 2.01 0.70
H -3.32 0.86 -1.26
H -2.52 2.53 -1.15
C 2.27 -1.34 0.08
O -0.55 -1.03 0.57
C -0.10 -1.37 -0.64
H -0.86 -1.50 -1.41
H 1.45 -1.94 -1.89
H -0.10 3.85 0.94
H 3.54 -2.59 -0.97
O 2.14 -0.67 1.09
C -2.56 1.50 -0.82
O -0.85 3.35 0.60
C -1.83 -0.37 0.59
H -2.14 -0.41 1.63
C 1.19 -1.59 -0.90
O 0.56 1.62 1.29
H 0.83 0.69 1.25
C -1.71 1.05 0.11
N 3.47 -1.89 -0.25
H 4.21 -1.82 0.42
H -2.54 -0.93 -0.02

Structure: C=C(CO/C=C\C(N)=O)B(O)O

18
C6H9ClO2
O 0.49 2.03 0.83
H 2.05 0.62 -2.64
C -0.34 -1.41 0.41
Cl -1.78 0.51 2.61
H -0.18 -2.25 -0.26
H -0.29 -1.76 1.44
O 0.88 -0.19 -1.21
H -1.83 -0.54 -0.90
C -0.02 0.96 0.67
C -1.69 -0.71 0.17
H 1.75 1.70 -1.25
H -2.14 1.45 0.48
H -2.54 -1.25 0.56
C 1.95 0.67 -1.56
H 2.88 0.34 -1.09
H 1.64 -0.48 0.70
C -1.51 0.64 0.84
C 0.69 -0.32 0.19

Structure: CO[C@@H]1CC[C@@H](Cl)C1=O